**Calculated conformers (isolated molecules, atoms numbered as in the SMILES, hydrogens last, ±0.4 kJ/mol)**

C=C(S)CO/C=C\S(C)(=O)=O

conformer: shape | relative energy (kJ/mol)
1: C1-C2-S3-H14 -148°; C1-C2-C4-O5 130°; C2-C4-O5-C6 -67°; C4-O5-C6-C7 158°; C6-C7-S8-C9 67° | 0.00
2: C1-C2-S3-H14 -156°; C1-C2-C4-O5 128°; C2-C4-O5-C6 167°; C4-O5-C6-C7 -155°; C6-C7-S8-C9 -67° | 5.30
3: C1-C2-S3-H14 -11°; C1-C2-C4-O5 -12°; C2-C4-O5-C6 -77°; C4-O5-C6-C7 161°; C6-C7-S8-C9 65° | 9.54

C=C(S)CO/C=C/[S@@](C)=O

1: C1-C2-S3-H13 -163°; C1-C2-C4-O5 141°; C2-C4-O5-C6 -71°; C4-O5-C6-C7 1°; C6-C7-S8-C9 -116° | 0.00
2: C1-C2-S3-H13 -151°; C1-C2-C4-O5 128°; C2-C4-O5-C6 178°; C4-O5-C6-C7 0°; C6-C7-S8-C9 -117° | 1.85
3: C1-C2-S3-H13 154°; C1-C2-C4-O5 -127°; C2-C4-O5-C6 70°; C4-O5-C6-C7 -172°; C6-C7-S8-C9 -117° | 3.56
4: C1-C2-S3-H13 157°; C1-C2-C4-O5 -129°; C2-C4-O5-C6 68°; C4-O5-C6-C7 -177°; C6-C7-S8-C9 -116° | 3.58

C=C(S)CO/C=C\c1ccc(C#N)cc1

1: C1-C2-S3-H18 155°; C1-C2-C4-O5 -131°; C2-C4-O5-C6 68°; C4-O5-C6-C7 -165°; C6-C7-C8-C9 -8° | 0.00
2: C1-C2-S3-H18 -154°; C1-C2-C4-O5 131°; C2-C4-O5-C6 -67°; C4-O5-C6-C7 162°; C6-C7-C8-C9 -168° | 0.07
3: C1-C2-S3-H18 -152°; C1-C2-C4-O5 128°; C2-C4-O5-C6 167°; C4-O5-C6-C7 176°; C6-C7-C8-C9 178° | 3.78

C=C([SiH3])CO/C=C/Br

1: C1-C2-C4-O5 -146°; C2-C4-O5-C6 73°; C4-O5-C6-C7 -1° | 0.00
2: C1-C2-C4-O5 138°; C2-C4-O5-C6 178°; C4-O5-C6-C7 1° | 0.21
3: C1-C2-C4-O5 0°; C2-C4-O5-C6 180°; C4-O5-C6-C7 0° | 1.57
4: C1-C2-C4-O5 7°; C2-C4-O5-C6 80°; C4-O5-C6-C7 -7° | 2.75

C=C([SiH3])CO/C=C\Br

1: C1-C2-C4-O5 -137°; C2-C4-O5-C6 68°; C4-O5-C6-C7 -163° | 0.00
2: C1-C2-C4-O5 4°; C2-C4-O5-C6 79°; C4-O5-C6-C7 -167° | 1.27
3: C1-C2-C4-O5 -1°; C2-C4-O5-C6 175°; C4-O5-C6-C7 173° | 3.79

C=C([SiH3])CO/C=C/C1CC1

1: C1-C2-C4-O5 139°; C2-C4-O5-C6 176°; C4-O5-C6-C7 1°; C6-C7-C8-C9 100° | 0.00
2: C1-C2-C4-O5 -147°; C2-C4-O5-C6 74°; C4-O5-C6-C7 0°; C6-C7-C8-C9 30° | 0.30
3: C1-C2-C4-O5 0°; C2-C4-O5-C6 -179°; C4-O5-C6-C7 -1°; C6-C7-C8-C9 31° | 1.49
4: C1-C2-C4-O5 6°; C2-C4-O5-C6 82°; C4-O5-C6-C7 -7°; C6-C7-C8-C9 32° | 3.16